## Calculated conformers (isolated molecules, atoms numbered as in the SMILES, hydrogens last, ±0.4 kJ/mol)

### COc1c(CNc2ccc[nH]2)cccc1/N=N/c1ccno1

conformer  shape                                                                                         energy above the lowest (kJ/mol)
1          C1-O2-C3-C4 -106°; C3-C4-C5-N6 116°; C4-C5-N6-C7 -70°; C5-N6-C7-C8 -94°; C14-C15-N16-N17 -1°  0.00
2          C1-O2-C3-C4 147°; C3-C4-C5-N6 62°; C4-C5-N6-C7 70°; C5-N6-C7-C8 4°; C14-C15-N16-N17 4°        4.60
3          C1-O2-C3-C4 155°; C3-C4-C5-N6 -168°; C4-C5-N6-C7 89°; C5-N6-C7-C8 128°; C14-C15-N16-N17 0°    6.77
4          C1-O2-C3-C4 167°; C3-C4-C5-N6 -170°; C4-C5-N6-C7 90°; C5-N6-C7-C8 130°; C14-C15-N16-N17 -1°   6.80
5          C1-O2-C3-C4 153°; C3-C4-C5-N6 -163°; C4-C5-N6-C7 88°; C5-N6-C7-C8 122°; C14-C15-N16-N17 0°    6.97

### COc1c(CNc2cocn2)cc(NC(C)=O)c2nc[nH]c12

conformer  shape                                                                                         energy above the lowest (kJ/mol)
1          C1-O2-C3-C4 81°; C3-C4-C5-N6 -95°; C4-C5-N6-C7 -178°; C5-N6-C7-C8 -18°; C12-C13-N14-C15 -3°   0.00
2          C1-O2-C3-C4 -110°; C3-C4-C5-N6 60°; C4-C5-N6-C7 56°; C5-N6-C7-C8 24°; C12-C13-N14-C15 6°      0.46
3          C1-O2-C3-C4 96°; C3-C4-C5-N6 63°; C4-C5-N6-C7 64°; C5-N6-C7-C8 20°; C12-C13-N14-C15 2°        2.67
4          C1-O2-C3-C4 -77°; C3-C4-C5-N6 100°; C4-C5-N6-C7 -178°; C5-N6-C7-C8 -137°; C12-C13-N14-C15 6°  5.71
5          C1-O2-C3-C4 81°; C3-C4-C5-N6 137°; C4-C5-N6-C7 -74°; C5-N6-C7-C8 19°; C12-C13-N14-C15 -8°     7.49

### COc1c(CSc2ccc3nonc3c2)cc(Cl)nc1C(F)F

conformer  shape                                                                                          energy above the lowest (kJ/mol)
1          C1-O2-C3-C4 -85°; C3-C4-C5-S6 -131°; C4-C5-S6-C7 69°; C5-S6-C7-C8 -172°; N19-C20-C21-F22 122°  0.00
2          C1-O2-C3-C4 85°; C3-C4-C5-S6 113°; C4-C5-S6-C7 -49°; C5-S6-C7-C8 -60°; N19-C20-C21-F22 119°    2.96
3          C1-O2-C3-C4 -127°; C3-C4-C5-S6 78°; C4-C5-S6-C7 66°; C5-S6-C7-C8 70°; N19-C20-C21-F22 102°     3.20
4          C1-O2-C3-C4 88°; C3-C4-C5-S6 98°; C4-C5-S6-C7 -63°; C5-S6-C7-C8 91°; N19-C20-C21-F22 -123°     3.33
5          C1-O2-C3-C4 127°; C3-C4-C5-S6 -74°; C4-C5-S6-C7 -62°; C5-S6-C7-C8 126°; N19-C20-C21-F22 138°   6.85

### COc1c(Cl)c(Cl)c(F)c(Cl)c1C(=O)N[C@@H](O)CCC(C)C

conformer  shape                                                                                                                                       energy above the lowest (kJ/mol)
1          C1-O2-C3-C4 86°; C10-C12-C13-O14 -103°; C12-C13-N15-C16 -177°; C13-N15-C16-O17 61°; N15-C16-O17-H28 -64°; hydrogen bond O17-H···O14 2.25 Å  0.00
2          C1-O2-C3-C4 89°; C10-C12-C13-O14 -83°; C12-C13-N15-C16 15°; C13-N15-C16-O17 87°; N15-C16-O17-H28 -58°                                       0.19
3          C1-O2-C3-C4 89°; C10-C12-C13-O14 -83°; C12-C13-N15-C16 15°; C13-N15-C16-O17 87°; N15-C16-O17-H28 -58°                                       0.30
4          C1-O2-C3-C4 -96°; C10-C12-C13-O14 47°; C12-C13-N15-C16 -171°; C13-N15-C16-O17 53°; N15-C16-O17-H28 -65°; hydrogen bond O17-H···O14 2.12 Å   1.19
5          C1-O2-C3-C4 86°; C10-C12-C13-O14 -104°; C12-C13-N15-C16 -179°; C13-N15-C16-O17 -54°; N15-C16-O17-H28 59°; hydrogen bond O17-H···O14 2.09 Å  8.14

### COc1c(Cl)c(N)c(NC(C)=O)c(Cl)c1Br

conformer  shape                                                                                                      energy above the lowest (kJ/mol)
1          C1-O2-C3-C4 -89°; C4-C6-N7-H20 11°; C6-C8-N9-C10 57°; C8-N9-C10-C11 171°; hydrogen bond N7-H···O12 1.91 Å  0.00
2          C1-O2-C3-C4 90°; C4-C6-N7-H20 11°; C6-C8-N9-C10 55°; C8-N9-C10-C11 173°; hydrogen bond N7-H···O12 1.89 Å   0.10
3          C1-O2-C3-C4 90°; C4-C6-N7-H20 140°; C6-C8-N9-C10 56°; C8-N9-C10-C11 171°; hydrogen bond N7-H···O12 1.90 Å  0.22
4          C1-O2-C3-C4 91°; C4-C6-N7-H20 11°; C6-C8-N9-C10 56°; C8-N9-C10-C11 171°; hydrogen bond N7-H···O12 1.90 Å   0.66

### COc1c(Cl)cc(C(=O)O)nc1C#C[C@@]1(CCO)C[N@@]1C

conformer  shape                                                                                                                                                               energy above the lowest (kJ/mol)
1          C1-O2-C3-C4 -93°; C6-C7-C8-O9 0°; C7-C8-O10-H26 0°; C14-C15-C16-C17 -172°; C15-C16-C17-O18 67°; hydrogen bond O10-H···N11 1.99 Å; hydrogen bond O18-H···N20 2.00 Å  0.00
2          C1-O2-C3-C4 94°; C6-C7-C8-O9 0°; C7-C8-O10-H26 0°; C14-C15-C16-C17 -172°; C15-C16-C17-O18 68°; hydrogen bond O10-H···N11 1.99 Å; hydrogen bond O18-H···N20 2.00 Å   0.47
3          C1-O2-C3-C4 92°; C6-C7-C8-O9 0°; C7-C8-O10-H26 0°; C14-C15-C16-C17 60°; C15-C16-C17-O18 176°; hydrogen bond O10-H···N11 1.99 Å                                      11.62
4          C1-O2-C3-C4 91°; C6-C7-C8-O9 0°; C7-C8-O10-H26 -180°; C14-C15-C16-C17 -174°; C15-C16-C17-O18 67°; hydrogen bond O18-H···N20 1.99 Å                                  12.48
5          C1-O2-C3-C4 96°; C6-C7-C8-O9 1°; C7-C8-O10-H26 -180°; C14-C15-C16-C17 -69°; C15-C16-C17-O18 -65°; hydrogen bond O18-H···N20 2.03 Å                                  14.06